Calculated enthalpies of isomers of C7H6N6S (gas phase, 298.15 K, ±0.03 eV)

isomer: enthalpy above the lowest of these (eV)
N#Cc1nc(CNc2ncn[nH]2)cs1: 0.000
Cc1c(C#N)n[nH]c1Nc1nncs1: 0.624
C#Cc1cc(SCn2cnnn2)[nH]n1: 3.092